## Conformers of CC(C)C(=O)COc1ccccc1, computed (gas phase, atoms numbered as in the SMILES, hydrogens last, ±0.4 kJ/mol)

conformer: shape | ΔE (kJ/mol)
1: C1-C2-C4-O5 112°; C2-C4-C6-O7 -25°; C4-C6-O7-C8 -72°; C6-O7-C8-C9 -179° | 0.00
2: C1-C2-C4-O5 11°; C2-C4-C6-O7 24°; C4-C6-O7-C8 -177°; C6-O7-C8-C9 178° | 3.47